## Proton affinities (computed, isolated molecules, 298.15 K, ±2 kJ/mol)

### N#CCC(C(=O)O)C(=O)NCCN

{"ion_formed": "N#CCC(C(=O)O)C(=O)NCC[NH3+]", "atom": "N", "proton_affinity_kj_per_mol": 985}
{"ion_formed": "N#CCC(C(=O)O)C(=[OH+])NCCN", "atom": "O", "proton_affinity_kj_per_mol": 920}

### N#CCC(CO)C(=O)NCBr

{"ion_formed": "N#CCC(CO)C(=[OH+])NCBr", "atom": "O", "proton_affinity_kj_per_mol": 871}
{"ion_formed": "[NH+]#CCC(CO)C(=O)NCBr", "atom": "N", "proton_affinity_kj_per_mol": 833}

### N#CCNC(=O)C(C=O)CBr

{"ion_formed": "N#CCNC(=[OH+])C(C=O)CBr", "atom": "O", "proton_affinity_kj_per_mol": 847}

### N#CCNC(=O)CCC(F)(F)F

{"ion_formed": "N#CCNC(=[OH+])CCC(F)(F)F", "atom": "O", "proton_affinity_kj_per_mol": 833}

### NC(=O)C(CO)C(=O)NCF

{"ion_formed": "NC(=[OH+])C(CO)C(=O)NCF", "atom": "O", "proton_affinity_kj_per_mol": 890}
{"ion_formed": "NC(=O)C(CO)C(=[OH+])NCF", "atom": "O", "proton_affinity_kj_per_mol": 889}

### NC(=O)C(C[N+](=O)[O-])C(=O)NCS

{"ion_formed": "NC(=O)C(C[N+](=O)[O-])C(=[OH+])NCS", "atom": "O", "proton_affinity_kj_per_mol": 885}
{"ion_formed": "NC(=[OH+])C(C[N+](=O)[O-])C(=O)NCS", "atom": "O", "proton_affinity_kj_per_mol": 882}
{"ion_formed": "NC(=O)C(C[N+](=O)[O-])C(=O)NC[SH2+]", "atom": "S", "proton_affinity_kj_per_mol": 800}